## Effects of one substituent, computed (gas phase, 298.15 K, ±2 kJ/mol)

### Bond dissociation enthalpy

substituent	molecule	product	bond dissociation enthalpy (kJ/mol)
phenyl	CN(C)C1CCN(c2ccccc2)CC1	CN(C)C1[CH]CN(c2ccccc2)CC1 + [H]	400
H	CN(C)C1CCNCC1	CN(C)C1[CH]CNCC1 + [H]	416
chloro	CN(C)C1CCN(Cl)CC1	CN(C)C1[CH]CN(Cl)CC1 + [H]	418
mercapto	CN(C)C1CCN(S)CC1	CN(C)C1[CH]CN(S)CC1 + [H]	419
hydroxy	CN(C)C1CCN(O)CC1	CN(C)C1[CH]CN(O)CC1 + [H]	419
nitro	CN(C)C1CCN([N+](=O)[O-])CC1	CN(C)C1[CH]CN([N+](=O)[O-])CC1 + [H]	419
ethyl	CCN1CCC(N(C)C)CC1	CCN1C[CH]C(N(C)C)CC1 + [H]	419
carbamoyl	CN(C)C1CCN(C(N)=O)CC1	CN(C)C1[CH]CN(C(N)=O)CC1 + [H]	419
methoxycarbonyl	COC(=O)N1CCC(N(C)C)CC1	COC(=O)N1C[CH]C(N(C)C)CC1 + [H]	419
acetyl	CC(=O)N1CCC(N(C)C)CC1	CC(=O)N1C[CH]C(N(C)C)CC1 + [H]	419
vinyl	C=CN1CCC(N(C)C)CC1	C=CN1C[CH]C(N(C)C)CC1 + [H]	419
formyl	CN(C)C1CCN(C=O)CC1	CN(C)C1[CH]CN(C=O)CC1 + [H]	419
acetoxy	CC(=O)ON1CCC(N(C)C)CC1	CC(=O)ON1C[CH]C(N(C)C)CC1 + [H]	419
benzyl	CN(C)C1CCN(Cc2ccccc2)CC1	CN(C)C1[CH]CN(Cc2ccccc2)CC1 + [H]	419
cyclopropyl	CN(C)C1CCN(C2CC2)CC1	CN(C)C1[CH]CN(C2CC2)CC1 + [H]	419
methyl	CN1CCC(N(C)C)CC1	CN1C[CH]C(N(C)C)CC1 + [H]	420
ethynyl	C#CN1CCC(N(C)C)CC1	C#CN1C[CH]C(N(C)C)CC1 + [H]	420
cyano	CN(C)C1CCN(C#N)CC1	CN(C)C1[CH]CN(C#N)CC1 + [H]	420
methylsulfonyl	CN(C)C1CCN(S(C)(=O)=O)CC1	CN(C)C1[CH]CN(S(C)(=O)=O)CC1 + [H]	421
acetamido	CC(=O)NN1CCC(N(C)C)CC1	CC(=O)NN1C[CH]C(N(C)C)CC1 + [H]	422

### Deprotonation enthalpy

substituent	molecule	product	deprotonation enthalpy (kJ/mol)
bromo	O=C(NBr)Nc1ccc(Cl)cc1	O=C([N-]Br)Nc1ccc(Cl)cc1	1388
fluoromethyl	O=C(NCF)Nc1ccc(Cl)cc1	O=C([N-]CF)Nc1ccc(Cl)cc1	1425
methoxymethyl	COCNC(=O)Nc1ccc(Cl)cc1	COC[N-]C(=O)Nc1ccc(Cl)cc1	1444
cyclobutyl	O=C(Nc1ccc(Cl)cc1)NC1CCC1	O=C([N-]C1CCC1)Nc1ccc(Cl)cc1	1445
H	NC(=O)Nc1ccc(Cl)cc1	[NH-]C(=O)Nc1ccc(Cl)cc1	1455
dimethylamino	CN(C)NC(=O)Nc1ccc(Cl)cc1	CN(C)[N-]C(=O)Nc1ccc(Cl)cc1	1460

substituent	molecule	product	deprotonation enthalpy (kJ/mol)
hydroxymethyl	C=CC(C=O)OC(=O)CCO	C=C[C-](C=O)OC(=O)CCO	1420
2-hydroxyethyl	C=CC(C=O)OC(=O)CCCO	C=C[C-](C=O)OC(=O)CCCO	1422
H	C=CC(C=O)OC(C)=O	C=C[C-](C=O)OC(C)=O	1432
4-aminophenyl	C=CC(C=O)OC(=O)Cc1ccc(N)cc1	C=C[C-](C=O)OC(=O)Cc1ccc(N)cc1	1433
propargyl	C#CCCC(=O)OC(C=C)C=O	C#CCCC(=O)O[C-](C=C)C=O	1440
propynyl	C=CC(C=O)OC(=O)CC#CC	C=C[C-](C=O)OC(=O)CC#CC	1441